Effects of one substituent, computed (gas phase, 298.15 K, ±2 kJ/mol):

Bond dissociation enthalpy

| substituent | molecule | product | bond dissociation enthalpy (kJ/mol) |
| --- | --- | --- | --- |
| 4-chlorophenyl | CCCC(N)c1ccc(Cl)cc1 | CCC[CH]c1ccc(Cl)cc1 + [NH2] | 312.7 |
| 4-fluorophenyl | CCCC(N)c1ccc(F)cc1 | CCC[CH]c1ccc(F)cc1 + [NH2] | 315.8 |
| cyano | CCCC(N)C#N | CCC[CH]C#N + [NH2] | 326.9 |
| chloromethyl | CCCC(N)CCl | CCC[CH]CCl + [NH2] | 359.6 |
| allyl | C=CCC(N)CCC | C=CC[CH]CCC + [NH2] | 364.7 |
| fluoromethyl | CCCC(N)CF | CCC[CH]CF + [NH2] | 364.9 |
| methoxymethyl | CCCC(N)COC | CCC[CH]COC + [NH2] | 365.5 |
| hydroxy | CCCC(N)O | CCC[CH]O + [NH2] | 370.8 |
| hydroxymethyl | CCCC(N)CO | CCC[CH]CO + [NH2] | 372.1 |

| substituent | molecule | product | bond dissociation enthalpy (kJ/mol) |
| --- | --- | --- | --- |
| vinyl | C=CCC(N)C[N+](=O)[O-] | C=C[CH]C(N)C[N+](=O)[O-] + [H] | 363.8 |
| phenyl | NC(Cc1ccccc1)C[N+](=O)[O-] | NC([CH]c1ccccc1)C[N+](=O)[O-] + [H] | 373.2 |
| formyl | NC(CC=O)C[N+](=O)[O-] | NC([CH]C=O)C[N+](=O)[O-] + [H] | 387.5 |
| methylthio | CSCC(N)C[N+](=O)[O-] | CS[CH]C(N)C[N+](=O)[O-] + [H] | 390.0 |
| acetyl | CC(=O)CC(N)C[N+](=O)[O-] | CC(=O)[CH]C(N)C[N+](=O)[O-] + [H] | 394.5 |
| methoxy | COCC(N)C[N+](=O)[O-] | CO[CH]C(N)C[N+](=O)[O-] + [H] | 401.2 |
| carbamoyl | NC(=O)CC(N)C[N+](=O)[O-] | NC(=O)[CH]C(N)C[N+](=O)[O-] + [H] | 405.2 |
| nitro | NC(C[N+](=O)[O-])C[N+](=O)[O-] | NC([CH][N+](=O)[O-])C[N+](=O)[O-] + [H] | 412.6 |
| isopropyl | CC(C)CC(N)C[N+](=O)[O-] | CC(C)[CH]C(N)C[N+](=O)[O-] + [H] | 416.1 |
| benzyl | NC(CCc1ccccc1)C[N+](=O)[O-] | NC([CH]Cc1ccccc1)C[N+](=O)[O-] + [H] | 416.7 |
| methylsulfonyl | CS(=O)(=O)CC(N)C[N+](=O)[O-] | CS(=O)(=O)[CH]C(N)C[N+](=O)[O-] + [H] | 418.5 |
| fluoro | NC(CF)C[N+](=O)[O-] | NC([CH]F)C[N+](=O)[O-] + [H] | 420.7 |

Deprotonation enthalpy

| substituent | molecule | product | deprotonation enthalpy (kJ/mol) |
| --- | --- | --- | --- |
| nitro | N#CC(N)C(=O)NC[N+](=O)[O-] | N#CC(N)C(=O)N[CH-][N+](=O)[O-] | 1413.7 |
| formyl | N#CC(N)C(=O)NCC=O | N#CC(N)C(=O)N[CH-]C=O | 1431.1 |
| acetyl | CC(=O)CNC(=O)C(N)C#N | CC(=O)[CH-]NC(=O)C(N)C#N | 1446.9 |
| carboxy | N#CC(N)C(=O)NCC(=O)O | N#CC(N)C(=O)N[CH-]C(=O)O | 1458.3 |
| cyano | N#CCNC(=O)C(N)C#N | N#C[CH-]NC(=O)C(N)C#N | 1460.6 |
| methoxycarbonyl | COC(=O)CNC(=O)C(N)C#N | COC(=O)[CH-]NC(=O)C(N)C#N | 1469.0 |
| carbamoyl | N#CC(N)C(=O)NCC(N)=O | N#CC(N)C(=O)N[CH-]C(N)=O | 1483.2 |
| methylsulfonyl | CS(=O)(=O)CNC(=O)C(N)C#N | CS(=O)(=O)[CH-]NC(=O)C(N)C#N | 1487.4 |